Calculated electron affinities of radicals (isolated molecules, 298.15 K, ±2 kJ/mol)

radical	anion	electron affinity (kJ/mol)
[CH2]C(=O)CNC(=O)CC(C)=O	[CH2-]C(=O)CNC(=O)CC(C)=O	242
CC(=O)[CH]NC(=O)CC(C)=O	CC(=O)[CH-]NC(=O)CC(C)=O	199
CC(=O)C[N]C(=O)CC(C)=O	CC(=O)C[N-]C(=O)CC(C)=O	332
CC(=O)[CH]C(=O)NCC(C)=O	CC(=O)[CH-]C(=O)NCC(C)=O	299
[CH2]C(=O)CC(=O)NCC(C)=O	[CH2-]C(=O)CC(=O)NCC(C)=O	270
[CH2]C(=O)CNC(=O)CC(F)(F)F	[CH2-]C(=O)CNC(=O)CC(F)(F)F	246
CC(=O)[CH]NC(=O)CC(F)(F)F	CC(=O)[CH-]NC(=O)CC(F)(F)F	203
CC(=O)C[N]C(=O)CC(F)(F)F	CC(=O)C[N-]C(=O)CC(F)(F)F	344
CC(=O)CNC(=O)[CH]C(F)(F)F	CC(=O)CNC(=O)[CH-]C(F)(F)F	270
[CH2]C(=O)CNC(=O)CC(N)=O	[CH2-]C(=O)CNC(=O)CC(N)=O	253
CC(=O)[CH]NC(=O)CC(N)=O	CC(=O)[CH-]NC(=O)CC(N)=O	214
CC(=O)C[N]C(=O)CC(N)=O	CC(=O)C[N-]C(=O)CC(N)=O	354
CC(=O)CNC(=O)[CH]C(N)=O	CC(=O)CNC(=O)[CH-]C(N)=O	267
CC(=O)CNC(=O)CC([NH])=O	CC(=O)CNC(=O)CC([NH-])=O	357
[CH2]C(=O)CNC(=O)CC=O	[CH2-]C(=O)CNC(=O)CC=O	248
CC(=O)[CH]NC(=O)CC=O	CC(=O)[CH-]NC(=O)CC=O	204
CC(=O)C[N]C(=O)CC=O	CC(=O)C[N-]C(=O)CC=O	335
CC(=O)CNC(=O)[CH]C=O	CC(=O)CNC(=O)[CH-]C=O	305
[CH2]C(=O)CNC(=O)CCN	[CH2-]C(=O)CNC(=O)CCN	237
CC(=O)[CH]NC(=O)CCN	CC(=O)[CH-]NC(=O)CCN	178
CC(=O)C[N]C(=O)CCN	CC(=O)C[N-]C(=O)CCN	307
CC(=O)CNC(=O)[CH]CN	CC(=O)CNC(=O)[CH-]CN	178
[CH2]C(=O)CNC(=O)CCc1ccccc1	[CH2-]C(=O)CNC(=O)CCc1ccccc1	239
CC(=O)[CH]NC(=O)CCc1ccccc1	CC(=O)[CH-]NC(=O)CCc1ccccc1	183
CC(=O)C[N]C(=O)CCc1ccccc1	CC(=O)C[N-]C(=O)CCc1ccccc1	308
CC(=O)CNC(=O)[CH]Cc1ccccc1	CC(=O)CNC(=O)[CH-]Cc1ccccc1	184
[CH2]C(=O)CNC(=O)CNC(C)=O	[CH2-]C(=O)CNC(=O)CNC(C)=O	250
CC(=O)C[N]C(=O)CNC(C)=O	CC(=O)C[N-]C(=O)CNC(C)=O	343
CC(=O)CNC(=O)[CH]NC(C)=O	CC(=O)CNC(=O)[CH-]NC(C)=O	165
CC(=O)CNC(=O)C[N]C(C)=O	CC(=O)CNC(=O)C[N-]C(C)=O	341
[CH2]C(=O)NCC(=O)NCC(C)=O	[CH2-]C(=O)NCC(=O)NCC(C)=O	217
[CH2]C(=O)CNC(=O)CO	[CH2-]C(=O)CNC(=O)CO	248
CC(=O)C[N]C(=O)CO	CC(=O)C[N-]C(=O)CO	334
CC(=O)CNC(=O)[CH]O	CC(=O)CNC(=O)[CH-]O	126
CC(=O)CNC(=O)C[O]	CC(=O)CNC(=O)C[O-]	273